Calculated geometry of C=C[C@@H](S/C=C\CO)[C@H]1CO1, C8H12O2S (isolated molecules, Å, at the energy minimum)

Rotational constants (GHz): 1.816, 0.454, 0.381

23
C=C[C@@H](S/C=C\CO)[C@H]1CO1
C -2.73 -0.99 -0.24
C -3.75 0.09 -0.15
H -3.11 -2.00 -0.30
H 3.21 3.03 0.67
H -0.72 -1.65 -0.35
O 1.56 -1.80 -0.86
H 3.37 1.62 -0.50
O -4.76 -0.22 0.80
H -4.27 0.22 -1.09
C 2.81 2.11 0.28
H 1.15 2.13 1.55
H -4.33 -0.35 1.65
H 3.67 -1.55 -1.07
H 1.89 0.11 -1.71
H 0.91 -0.35 1.16
H -3.26 1.05 0.09
H 3.04 -1.56 0.66
C -1.40 -0.81 -0.27
S -0.64 0.77 -0.27
C 2.85 -1.36 -0.39
C 1.04 0.32 0.31
C 1.68 1.60 0.77
C 1.81 -0.39 -0.75